Calculated deprotonation enthalpies (gas phase, 298.15 K, ±0.5 kcal/mol)

NCC=CC(=O)OCC(N)=O:

ion formed              atom  deprotonation enthalpy (kcal/mol)
[NH-]C(=O)COC(=O)C=CCN  N     354.3
NCC=CC(=O)O[CH-]C(N)=O  C     366.1

CC(N)(C#N)C=O:

ion formed         atom  deprotonation enthalpy (kcal/mol)
CC([NH-])(C#N)C=O  N     362.0

CC(C)(C)c1cccc(NC(=O)CC(N)=O)c1:

ion formed                           atom  deprotonation enthalpy (kcal/mol)
CC(C)(C)c1cccc([N-]C(=O)CC(N)=O)c1   N     338.8
CC(C)(C)c1cccc(NC(=O)[CH-]C(N)=O)c1  C     340.5
CC(C)(C)c1cccc(NC(=O)CC([NH-])=O)c1  N     341.9